# Calculated isomers (gas phase, 298.15 K)

## C15H15NO2 (±0.012 eV)

isomer: ΔH relative to the lowest isomer listed (eV)
N#Cc1ccc(C(=O)/C=C\[C@@H](O)C2CCC2)cc1: 0.030
N#Cc1ccc(C(=O)/C=C/[C@@H](O)C2CCC2)cc1: 0.000

## C4H12O2SSi (±0.008 eV)

CS[C@@H](O)[C@@H](O)C[SiH3]: 0.022
CS[C@@H](O)[C@H](O)C[SiH3]: 0.000

## C10H10S (±0.009 eV)

c1ccc2c(c1)S[C@@H]1CC[C@@H]21: 0.920
c1ccc2c(c1)S[C@@H]1CC[C@H]21: 0.000

## C9H16N4O3Si (±0.012 eV)

COC(=O)c1c(C)nnn1/C=N/O[Si](C)(C)C: 0.047
COC(=O)c1c(C)nnn1/C=N\O[Si](C)(C)C: 0.000

## C9H14O4 (±0.01 eV)

CC(=O)O[C@@H]1C[C@@H](C(C)C)OC1=O: 0.036
CC(=O)O[C@@H]1C[C@H](C(C)C)OC1=O: 0.000

## C11H15F3N2O7 (±0.014 eV)

C=C[C@@H]1CO[C@@](NOC(=O)N[C@@H](O)C=O)([C@H](O)OC(F)(F)F)C1: 0.079
C=C[C@@H]1CO[C@@](NOC(=O)N[C@H](O)C=O)([C@H](O)OC(F)(F)F)C1: 0.049
C=C[C@@H]1CO[C@](NOC(=O)N[C@@H](O)C=O)([C@@H](O)OC(F)(F)F)C1: 0.037
C=C[C@@H]1CO[C@@](NOC(=O)N[C@@H](O)C=O)([C@@H](O)OC(F)(F)F)C1: 0.000

## C18H23NS2 (±0.04 eV)

C(=N/c1ccccc1)/[C@@H]1SCC[C@@]23CCCS[C@H]2CC[C@@H]13: 0.385
CC(C)[C@@H]1CCC[C@@H](Sc2cnc3ccccc3c2)SC1: 0.000

## C5H6N4O2S (±0.01 eV)

Nc1nc2c(s1)OCN2/C=N\O: 0.013
Nc1nc2c(s1)OCN2/C=N/O: 0.000